Electron affinities of radicals (computed, isolated molecules, 298.15 K, ±0.5 kcal/mol):

radical	anion	electron affinity (kcal/mol)
[CH2]C(=O)CC(C=C)OCC=Cc1ccco1	C=CC(CC([CH2-])=O)OCC=Cc1ccco1	50.0
C=CC([CH]C(C)=O)OCC=CBr	C=CC([CH-]C(C)=O)OCC=CBr	51.9
[CH2]C(=O)CC(C=C)OCC=CBr	C=CC(CC([CH2-])=O)OCC=CBr	52.8
C=CC([CH]C(C)=O)OCC=Cc1ccco1	C=CC([CH-]C(C)=O)OCC=Cc1ccco1	53.0
C=CC(CC)OCC=CC([O])=O	C=CC(CC)OCC=CC(=O)[O-]	82.5